## Calculated conformers of COC(=O)[C@@H]1CO[C@@H]2NC[C@H](C)[C@H]21 (isolated molecules, atoms numbered as in the SMILES, hydrogens last, from a machine-learned potential, ±0.004 eV)

conformer: shape | relative energy (eV)
1: C1-O2-C3-O4 1°; O2-C3-C5-C6 -155° | 0.000
2: C1-O2-C3-O4 -1°; O2-C3-C5-C6 -70° | 0.013
3: C1-O2-C3-O4 0°; O2-C3-C5-C6 121° | 0.054
4: C1-O2-C3-O4 -1°; O2-C3-C5-C6 -63° | 0.072
5: C1-O2-C3-O4 -1°; O2-C3-C5-C6 48° | 0.088